# Calculated enthalpies of isomers of C15H23NO5 (gas phase, 298.15 K, machine-learned potential, ±0.3 kcal/mol)

isomer	enthalpy above the lowest of these (kcal/mol)
COC(=O)[C@@]12CCOC[C@@H]1CC[C@@H]2NC(=O)[C@@H]1CCOC1	0.0
COC(=O)[C@@]12CCOC[C@@H]1CC[C@H]2NC(=O)[C@H]1CCOC1	0.5
COC(=O)[C@@]12CCOC[C@@H]1CC[C@@H]2NC(=O)[C@H]1CCOC1	1.3
COC(=O)[C@@]12CCOC[C@@H]1CC[C@H]2NC(=O)[C@@H]1CCOC1	2.3